**Conformers (computed, isolated molecules, atoms numbered as in the SMILES, hydrogens last, ±0.4 kJ/mol)**

C#Cc1ccc2cc(CN)oc2c1

| conformer | shape | relative energy (kJ/mol) |
| --- | --- | --- |
| 1 | C7-C8-C9-N10 112°; C8-C9-N10-H20 60° | 0.00 |
| 2 | C7-C8-C9-N10 -13°; C8-C9-N10-H20 170° | 2.86 |

C/N=C(\CC#N)CC(=O)OC

| conformer | shape | relative energy (kJ/mol) |
| --- | --- | --- |
| 1 | N2-C3-C4-C5 162°; N2-C3-C7-C8 117°; C3-C7-C8-O9 0°; C7-C8-O10-C11 -179° | 0.00 |
| 2 | N2-C3-C4-C5 83°; N2-C3-C7-C8 114°; C3-C7-C8-O9 9°; C7-C8-O10-C11 -180° | 2.66 |
| 3 | N2-C3-C4-C5 95°; N2-C3-C7-C8 114°; C3-C7-C8-O9 10°; C7-C8-O10-C11 -179° | 2.69 |
| 4 | N2-C3-C4-C5 85°; N2-C3-C7-C8 -130°; C3-C7-C8-O9 -92°; C7-C8-O10-C11 -173° | 6.41 |

C=C(C)C[C@@](N)(C#N)[Si](C)(C)C

| conformer | shape | relative energy (kJ/mol) |
| --- | --- | --- |
| 1 | C1-C2-C4-C5 93°; C2-C4-C5-N6 -61°; C4-C5-N6-H20 174°; C4-C5-Si9-C10 -68° | 0.00 |
| 2 | C1-C2-C4-C5 -119°; C2-C4-C5-N6 173°; C4-C5-N6-H20 173°; C4-C5-Si9-C10 -76° | 5.78 |
| 3 | C1-C2-C4-C5 -79°; C2-C4-C5-N6 -52°; C4-C5-N6-H20 180°; C4-C5-Si9-C10 177° | 5.83 |
| 4 | C1-C2-C4-C5 -17°; C2-C4-C5-N6 -61°; C4-C5-N6-H20 176°; C4-C5-Si9-C10 174° | 7.13 |